Computed geometry of O[C@H]1CN(Cl)CCO1, C4H8ClNO2 (isolated molecules, Å, at the energy minimum):

16
O[C@H]1CN(Cl)CCO1
O -0.9754 0.5678 1.1302
H -1.8461 1.5827 -0.3446
H 0.9200 1.7620 -0.4443
N 0.7275 -0.5167 -0.7977
Cl 1.1947 -1.7010 -1.9854
C -0.5658 0.0511 -1.1816
C 0.5858 -1.1778 0.5022
H -1.3577 -0.7050 -1.1765
H 0.0087 -0.5616 2.4779
C -0.8737 1.1365 -0.1559
H 1.5366 -1.6338 0.7705
C 0.2106 -0.1070 1.5115
H 1.0307 0.6059 1.6255
H -0.4810 0.4879 -2.1737
O 0.0731 2.1619 -0.2198
H -0.1879 -1.9530 0.4616

Rotational constants (GHz): 3.257, 1.232, 1.029